# Computed conformers (gas phase, atoms numbered as in the SMILES, hydrogens last, from a machine-learned potential, ±0.1 kcal/mol)

## OC[C@@H]1C=C[C@H](CF)C=C1

conformer: shape | ΔE (kcal/mol)
1: H11-O1-C2-C3 53°; O1-C2-C3-C4 64°; C5-C6-C7-F8 175° | 0.00
2: H11-O1-C2-C3 -32°; O1-C2-C3-C4 70°; C5-C6-C7-F8 -60° | 0.12
3: H11-O1-C2-C3 -176°; O1-C2-C3-C4 -172°; C5-C6-C7-F8 62° | 0.86
4: H11-O1-C2-C3 74°; O1-C2-C3-C4 -62°; C5-C6-C7-F8 63° | 0.92
5: H11-O1-C2-C3 77°; O1-C2-C3-C4 -61°; C5-C6-C7-F8 -62° | 1.27

## OC[C@@H]1C=C[C@@H](CF)C=C1

1: H11-O1-C2-C3 -47°; O1-C2-C3-C4 64°; C5-C6-C7-F8 -62° | 0.00
2: H11-O1-C2-C3 175°; O1-C2-C3-C4 -64°; C5-C6-C7-F8 -173° | 0.57
3: H11-O1-C2-C3 76°; O1-C2-C3-C4 -62°; C5-C6-C7-F8 -63° | 0.74
4: H11-O1-C2-C3 -70°; O1-C2-C3-C4 -62°; C5-C6-C7-F8 -174° | 0.83
5: H11-O1-C2-C3 -46°; O1-C2-C3-C4 63°; C5-C6-C7-F8 63° | 0.94